Relaxed molecules, calculated positions (Å). Atoms in no particular order

atom x y z
H1 0.011 1.919 2.235
C2 0.685 1.314 1.623
C3 0.467 -0.136 1.952
C4 0.180 0.676 -0.741
H5 -2.152 -0.667 -0.404
H6 4.011 1.807 1.499
H7 -1.509 -2.311 -0.592
H8 2.877 1.366 0.260
O9 2.282 1.960 3.298
H10 0.054 -2.093 1.353
H11 -3.497 -0.915 -2.347
O12 -1.439 -1.135 -2.285
C13 0.464 1.609 0.171
H14 -2.685 -1.398 -3.853
H15 0.025 0.960 -1.773
H16 0.581 -0.410 2.993
C17 -2.700 -1.529 -2.776
H18 0.546 2.644 -0.135
C19 0.004 -0.777 -0.422
C20 -1.366 -1.263 -0.884
H21 -2.904 -2.579 -2.543
C22 0.181 -1.063 1.039
C23 2.081 1.695 2.129
H24 0.737 -1.358 -0.994
N25 3.063 1.682 1.194

Bonds of each atom but hydrogen, with their lengths:
C2: H1 1.093, C3 1.503, C13 1.498, C23 1.533
C3: C2 1.503, H16 1.082, C22 1.332
C4: C13 1.335, H15 1.082, C19 1.498
O9: C23 1.215
O12: C17 1.409, C20 1.409
C13: C2 1.498, C4 1.335, H18 1.082
C17: H11 1.094, O12 1.409, H14 1.085, H21 1.095
C19: C4 1.498, C20 1.525, C22 1.499, H24 1.096
C20: H5 1.097, H7 1.097, O12 1.409, C19 1.525
C22: C3 1.332, H10 1.084, C19 1.499
C23: C2 1.533, O9 1.215, N25 1.356
N25: H6 1.004, H8 1.003, C23 1.356

Double bonds: C3=C22, C4=C13, O9=C23

SMILES: COC[C@H]1C=C[C@H](C(N)=O)C=C1

Atoms in the order of the SMILES: C17, O12, C20, C19, C4, C13, C2, C23, N25, O9, C3, C22

atom x y z
C1 -2.071 -0.591 -0.548
H2 2.662 1.354 0.591
C3 0.039 0.675 -0.075
O4 0.857 -0.530 -0.302
H5 3.007 -2.021 -0.202
H6 -0.829 0.325 -2.011
C7 -3.356 -1.326 1.253
H8 -2.764 -2.241 1.351
H9 -0.274 0.652 0.965
O10 1.063 -0.893 1.919
H11 1.404 1.923 1.701
N12 0.790 1.864 -0.293
C13 -1.158 0.529 -0.992
C14 1.826 2.058 0.708
H15 0.527 2.005 -2.372
C16 1.306 -1.195 0.778
H17 -1.521 -1.540 -0.508
C18 1.326 2.022 -1.635
H19 1.817 2.990 -1.698
C20 2.143 -2.370 0.361
H21 -3.700 -1.017 2.236
H22 2.058 1.245 -1.891
H23 -4.223 -1.534 0.618
H24 2.466 -2.915 1.241
H25 -1.708 1.469 -0.988
H26 2.220 3.069 0.622
H27 -2.894 -0.713 -1.263
H28 1.564 -3.017 -0.294
O29 -2.580 -0.276 0.728

Bonds of each atom but hydrogen, with their lengths:
C1: C13 1.512, H17 1.098, H27 1.097, O29 1.409
C3: O4 1.474, H9 1.086, N12 1.423, C13 1.515
O4: C3 1.474, C16 1.345
C7: H8 1.094, H21 1.086, H23 1.095, O29 1.407
O10: C16 1.205
N12: C3 1.423, C14 1.454, C18 1.454
C13: C1 1.512, C3 1.515, H6 1.090, H25 1.089
C14: H2 1.099, H11 1.087, N12 1.454, H26 1.088
C16: O4 1.345, O10 1.205, C20 1.502
C18: N12 1.454, H15 1.087, H19 1.087, H22 1.098
C20: H5 1.089, C16 1.502, H24 1.084, H28 1.088
O29: C1 1.409, C7 1.407

Double bond: O10=C16

SMILES: COCC[C@@H](OC(C)=O)N(C)C

Atoms in the order of the SMILES: C7, O29, C1, C13, C3, O4, C16, C20, O10, N12, C14, C18